Distorted molecules, calculated positions (bohr) and forces (hartree/bohr, ±0.00018). Atoms in the order of the SMILES, hydrogens last

C=C[C@H](Br)OC(=O)C[C@H]1CO1

Energy above the relaxed shape: 0.0363 hartree

| atom | x (bohr) | y (bohr) | z (bohr) | Fx (hartree/bohr) | Fy (hartree/bohr) | Fz (hartree/bohr) |
| --- | --- | --- | --- | --- | --- | --- |
| C1 | 4.046 | -3.269 | -0.181 | 0.1046 | 0.0794 | 0.0353 |
| C2 | 5.254 | -0.959 | 0.496 | -0.0536 | -0.0730 | -0.0241 |
| C3 | 3.819 | 1.373 | 0.775 | -0.0024 | 0.0118 | 0.0310 |
| Br4 | 4.581 | 2.979 | 4.199 | 0.0040 | -0.0046 | -0.0020 |
| O5 | 1.286 | 1.015 | 0.760 | -0.0461 | -0.0390 | 0.0044 |
| C6 | -0.360 | 2.840 | -0.119 | 0.0235 | -0.0336 | 0.0077 |
| O7 | 0.569 | 4.689 | -0.870 | 0.0041 | 0.0652 | -0.0248 |
| C8 | -3.143 | 2.170 | -0.148 | 0.0336 | -0.0218 | 0.0165 |
| C9 | -3.417 | -0.649 | 0.198 | -0.0238 | -0.0254 | -0.0057 |
| C10 | -5.440 | -2.033 | -1.134 | -0.0126 | 0.0501 | -0.0393 |
| O11 | -2.931 | -2.292 | -1.994 | 0.0126 | 0.0173 | 0.0145 |
| H12 | 5.275 | -4.857 | -0.277 | 0.0014 | -0.0122 | -0.0047 |
| H13 | 2.184 | -3.359 | -0.492 | -0.0671 | -0.0052 | -0.0105 |
| H14 | 7.234 | -0.876 | 0.738 | 0.0161 | 0.0013 | 0.0035 |
| H15 | 4.346 | 2.915 | -0.331 | 0.0110 | 0.0210 | -0.0241 |
| H16 | -3.930 | 3.138 | 1.478 | -0.0070 | 0.0026 | 0.0000 |
| H17 | -3.835 | 2.923 | -1.903 | -0.0085 | -0.0008 | -0.0049 |
| H18 | -2.856 | -1.479 | 2.019 | 0.0042 | 0.0081 | -0.0118 |
| H19 | -6.289 | -3.716 | -0.555 | -0.0110 | -0.0222 | 0.0176 |
| H20 | -6.676 | -0.852 | -2.472 | 0.0172 | -0.0189 | 0.0213 |

CC(C)COC(=O)OCC(F)F

Energy above the relaxed shape: 0.1390 hartree

| atom | x (bohr) | y (bohr) | z (bohr) | Fx (hartree/bohr) | Fy (hartree/bohr) | Fz (hartree/bohr) |
| --- | --- | --- | --- | --- | --- | --- |
| C1 | -5.595 | -2.366 | -1.150 | -0.0417 | -0.0354 | 0.0719 |
| C2 | -3.098 | -1.274 | -1.479 | 0.0992 | -0.0995 | 0.0398 |
| C3 | -2.302 | -1.661 | -4.140 | 0.1006 | 0.0860 | 0.0097 |
| C4 | -2.939 | 1.258 | -0.551 | 0.0094 | 0.0347 | 0.0401 |
| O5 | -0.321 | 2.341 | -0.604 | -0.0693 | 0.0147 | -0.0843 |
| C6 | 1.030 | 1.916 | 1.198 | 0.0962 | -0.0525 | 0.1411 |
| O7 | 0.606 | 0.662 | 3.207 | 0.0064 | 0.0427 | -0.0664 |
| O8 | 3.554 | 2.945 | 0.812 | -0.1004 | -0.0050 | -0.0581 |
| C9 | 5.088 | 2.607 | 2.716 | 0.1126 | -0.0130 | 0.0336 |
| C10 | 6.313 | -0.089 | 2.925 | -0.0076 | 0.0704 | -0.0684 |
| F11 | 7.981 | -0.163 | 4.720 | 0.0160 | -0.0081 | 0.0307 |
| F12 | 7.555 | -0.426 | 0.660 | 0.0059 | -0.0088 | 0.0007 |
| H13 | -5.727 | -4.467 | -1.594 | 0.0035 | 0.0319 | -0.0049 |
| H14 | -6.723 | -1.163 | -2.364 | -0.0249 | -0.0081 | 0.0046 |
| H15 | -6.212 | -2.415 | 1.165 | 0.0099 | 0.0121 | -0.0670 |
| H16 | -1.608 | -2.425 | -0.125 | -0.0344 | 0.0218 | -0.0311 |
| H17 | -2.096 | -3.409 | -4.905 | -0.0062 | -0.0533 | -0.0143 |
| H18 | 0.092 | -0.737 | -4.459 | -0.0732 | -0.0252 | 0.0106 |
| H19 | -3.413 | -0.393 | -5.175 | -0.0171 | 0.0128 | -0.0312 |
| H20 | -3.407 | 1.178 | 1.553 | -0.0048 | 0.0145 | -0.0327 |
| H21 | -3.995 | 2.413 | -1.879 | -0.0031 | 0.0165 | 0.0129 |
| H22 | 6.625 | 4.110 | 2.765 | -0.0100 | -0.0219 | -0.0177 |
| H23 | 4.435 | 2.907 | 4.470 | -0.0462 | 0.0092 | 0.0645 |
| H24 | 4.850 | -1.390 | 2.918 | -0.0208 | -0.0367 | 0.0160 |